## Conformers (calculated, isolated molecules, atoms numbered as in the SMILES, hydrogens last, from a machine-learned potential, ±0.4 kJ/mol)

### CC(C)(CC(O)(F)F)[C@@H]1[C@@H](N)[C@H]1/N=N/c1nnns1

conformer: shape, ΔE (kJ/mol)
- 1: C1-C2-C4-C5 -80°; C2-C4-C5-O6 -75°; C4-C5-O6-H28 94°; C1-C2-C9-C10 34°; C9-C10-N11-H31 51°; hydrogen bond O6-H···N11 1.91 Å, 0.00
- 2: C1-C2-C4-C5 176°; C2-C4-C5-O6 56°; C4-C5-O6-H28 -179°; C1-C2-C9-C10 -75°; C9-C10-N11-H31 -76°, 3.33
- 3: C1-C2-C4-C5 -166°; C2-C4-C5-O6 -167°; C4-C5-O6-H28 -176°; C1-C2-C9-C10 42°; C9-C10-N11-H31 -71°, 5.72
- 4: C1-C2-C4-C5 -59°; C2-C4-C5-O6 -175°; C4-C5-O6-H28 -179°; C1-C2-C9-C10 -100°; C9-C10-N11-H31 -79°, 6.37
- 5: C1-C2-C4-C5 79°; C2-C4-C5-O6 -167°; C4-C5-O6-H28 -175°; C1-C2-C9-C10 164°; C9-C10-N11-H31 -79°, 12.60

### CC(C)(C[C@@H](O)CCc1ccncc1)c1ncc[nH]1

- 1: C1-C2-C4-C5 168°; C2-C4-C5-O6 75°; C4-C5-O6-H29 -56°; C4-C5-C7-C8 -74°; C5-C7-C8-C9 69°; hydrogen bond O6-H···N16 1.86 Å, 0.00
- 2: C1-C2-C4-C5 -62°; C2-C4-C5-O6 92°; C4-C5-O6-H29 61°; C4-C5-C7-C8 174°; C5-C7-C8-C9 -59°, 5.02
- 3: C1-C2-C4-C5 158°; C2-C4-C5-O6 52°; C4-C5-O6-H29 -77°; C4-C5-C7-C8 169°; C5-C7-C8-C9 73°; hydrogen bond O6-H···N16 1.94 Å, 6.33
- 4: C1-C2-C4-C5 163°; C2-C4-C5-O6 48°; C4-C5-O6-H29 33°; C4-C5-C7-C8 179°; C5-C7-C8-C9 79°; hydrogen bond O6-H···N16 1.94 Å, 7.91
- 5: C1-C2-C4-C5 -83°; C2-C4-C5-O6 54°; C4-C5-O6-H29 68°; C4-C5-C7-C8 -53°; C5-C7-C8-C9 -60°; hydrogen bond N19-H···O6 2.12 Å, 7.92

### CC(C)(C/C=C/[C@@]12CCCC[C@@H]1OCC2)Oc1onc(NN)c1F

- 1: C1-C2-C4-C5 -167°; C2-C4-C5-C6 118°; C5-C6-C7-C8 -123°; C1-C2-O16-C17 80°; C2-O16-C17-O18 -27°; C6 on C7 axial; C15 on C7 equatorial; O13 on C12 axial, 0.00
- 2: C1-C2-C4-C5 -179°; C2-C4-C5-C6 -89°; C5-C6-C7-C8 14°; C1-C2-O16-C17 174°; C2-O16-C17-O18 -105°; C6 on C7 axial; C15 on C7 equatorial; O13 on C12 axial, 0.50
- 3: C1-C2-C4-C5 -66°; C2-C4-C5-C6 -11°; C5-C6-C7-C8 104°; C1-C2-O16-C17 168°; C2-O16-C17-O18 12°; C6 on C7 axial; C15 on C7 equatorial; O13 on C12 axial, 13.18
- 4: C1-C2-C4-C5 -38°; C2-C4-C5-C6 -125°; C5-C6-C7-C8 111°; C1-C2-O16-C17 74°; C2-O16-C17-O18 97°; C6 on C7 axial; C15 on C7 equatorial; O13 on C12 axial, 13.52
- 5: C1-C2-C4-C5 -54°; C2-C4-C5-C6 119°; C5-C6-C7-C8 9°; C1-C2-O16-C17 13°; C2-O16-C17-O18 102°; C6 on C7 axial; C15 on C7 equatorial; O13 on C12 axial, 15.18

### CC(C)(C/C=N/O)[C@@]1(Br)CCCC[C@@H]1S(=O)(=O)Nc1ccccc1

- 1: C1-C2-C4-C5 28°; C2-C4-C5-N6 103°; C5-N6-O7-H34 -177°; C1-C2-C8-Br9 168°; C13-C14-S15-O16 -59°; C2 on C8 equatorial; Br9 on C8 axial; S15 on C14 equatorial, 0.00
- 2: C1-C2-C4-C5 -86°; C2-C4-C5-N6 104°; C5-N6-O7-H34 -178°; C1-C2-C8-Br9 -74°; C13-C14-S15-O16 -61°; C2 on C8 equatorial; Br9 on C8 axial; S15 on C14 equatorial, 0.08
- 3: C1-C2-C4-C5 50°; C2-C4-C5-N6 129°; C5-N6-O7-H34 -166°; C1-C2-C8-Br9 40°; C13-C14-S15-O16 -36°; C2 on C8 equatorial; Br9 on C8 axial; S15 on C14 equatorial; hydrogen bond N18-H···O7 2.08 Å, 7.97
- 4: C1-C2-C4-C5 41°; C2-C4-C5-N6 -126°; C5-N6-O7-H34 -180°; C1-C2-C8-Br9 167°; C13-C14-S15-O16 -61°; C2 on C8 equatorial; Br9 on C8 axial; S15 on C14 equatorial, 11.67
- 5: C1-C2-C4-C5 38°; C2-C4-C5-N6 132°; C5-N6-O7-H34 -179°; C1-C2-C8-Br9 166°; C13-C14-S15-O16 -64°; C2 on C8 equatorial; Br9 on C8 axial; S15 on C14 equatorial, 12.91

### CC(C)(C/C=N/O)[C@@]1(Br)CCCC[C@H]1S(=O)(=O)Nc1ccccc1

- 1: C1-C2-C4-C5 -32°; C2-C4-C5-N6 116°; C5-N6-O7-H34 -171°; C1-C2-C8-Br9 71°; C13-C14-S15-O16 -40°; C2 on C8 equatorial; Br9 on C8 axial; S15 on C14 axial; hydrogen bond N18-H···N6 2.11 Å, 0.00
- 2: C1-C2-C4-C5 -32°; C2-C4-C5-N6 -104°; C5-N6-O7-H34 179°; C1-C2-C8-Br9 70°; C13-C14-S15-O16 65°; C2 on C8 equatorial; Br9 on C8 axial; S15 on C14 axial, 9.83
- 3: C1-C2-C4-C5 -46°; C2-C4-C5-N6 -111°; C5-N6-O7-H34 179°; C1-C2-C8-Br9 -49°; C13-C14-S15-O16 72°; C2 on C8 equatorial; Br9 on C8 axial; S15 on C14 axial, 15.01
- 4: C1-C2-C4-C5 -32°; C2-C4-C5-N6 -105°; C5-N6-O7-H34 179°; C1-C2-C8-Br9 70°; C13-C14-S15-O16 64°; C2 on C8 equatorial; Br9 on C8 axial; S15 on C14 axial, 15.35
- 5: C1-C2-C4-C5 -69°; C2-C4-C5-N6 106°; C5-N6-O7-H34 -180°; C1-C2-C8-Br9 173°; C13-C14-S15-O16 -174°, 25.61

### CC(C)(C/C=N\O)c1ccc2c[nH]nc2c1

- 1: C1-C2-C4-C5 65°; C2-C4-C5-N6 -108°; C5-N6-O7-H26 -179°; C1-C2-C8-C9 179°, 0.00
- 2: C1-C2-C4-C5 -65°; C2-C4-C5-N6 140°; C5-N6-O7-H26 -179°; C1-C2-C8-C9 177°, 0.81
- 3: C1-C2-C4-C5 59°; C2-C4-C5-N6 101°; C5-N6-O7-H26 177°; C1-C2-C8-C9 -177°, 3.20
- 4: C1-C2-C4-C5 71°; C2-C4-C5-N6 129°; C5-N6-O7-H26 -178°; C1-C2-C8-C9 -174°, 4.10
- 5: C1-C2-C4-C5 -177°; C2-C4-C5-N6 -108°; C5-N6-O7-H26 -179°; C1-C2-C8-C9 -122°, 4.74